Geometry, calculated (gas phase, Å, at the energy minimum)

**CC(=O)OCOC(=S)CB(O)O, C5H9BO5S**

21
C5H9BO5S
C -1.512 1.633 -3.393
C -0.514 0.938 -2.524
O 0.508 1.396 -2.100
O -0.925 -0.339 -2.255
C -0.088 -1.063 -1.405
O -0.422 -0.651 -0.079
C 0.248 -1.199 0.926
S 1.398 -2.359 0.738
C -0.172 -0.623 2.234
B 0.990 0.081 3.066
O 0.623 1.136 3.841
O 2.274 -0.345 3.073
H -1.713 1.034 -4.278
H -1.130 2.608 -3.670
H -2.447 1.739 -2.846
H -0.323 -2.114 -1.531
H 0.962 -0.855 -1.590
H -0.519 -1.449 2.862
H -1.003 0.063 2.089
H 1.365 1.474 4.348
H 2.401 -1.107 2.492

Rotational constants (GHz): 1.285, 0.397, 0.339

**CSc1cc(CCc2c[nH]nn2)ccc1/C=N/O, C12H14N4OS**

32
C12H14N4OS
C 2.207 -1.032 2.248
S 1.902 -1.975 0.750
C 0.333 -1.371 0.218
C -0.315 -0.319 0.864
C -1.516 0.200 0.385
C -2.106 1.421 1.030
C -1.567 2.711 0.380
C -0.078 2.752 0.416
C 0.833 2.585 -0.595
N 2.027 2.585 0.034
N 1.886 2.738 1.357
N 0.608 2.840 1.592
C -2.091 -0.370 -0.750
C -1.472 -1.434 -1.386
C -0.256 -1.944 -0.925
C 0.389 -3.064 -1.614
N 0.040 -3.378 -2.803
O 0.763 -4.494 -3.241
H 1.445 -1.228 2.999
H 3.167 -1.387 2.614
H 2.274 0.035 2.048
H 0.125 0.138 1.738
H -1.855 1.439 2.091
H -3.193 1.408 0.944
H -1.974 3.576 0.905
H -1.901 2.764 -0.657
H 0.730 2.453 -1.656
H 2.948 2.486 -0.353
H -3.029 0.015 -1.130
H -1.923 -1.893 -2.254
H 1.165 -3.637 -1.111
H 0.431 -4.620 -4.133

Rotational constants (GHz): 0.587, 0.254, 0.214

**CSc1cc(CCc2c[nH]nn2)ccc1/C=N\O, C12H14N4OS**

32
C12H14N4OS
C 1.142 -2.621 1.696
S -0.486 -2.002 2.138
C -0.874 -0.933 0.791
C -0.065 -0.844 -0.340
C -0.383 0.013 -1.391
C 0.571 0.164 -2.542
C 1.586 1.295 -2.290
C 2.341 1.083 -1.023
C 2.317 1.797 0.148
N 3.117 1.094 0.979
N 3.613 0.004 0.379
N 3.143 -0.005 -0.836
C -1.546 0.774 -1.312
C -2.373 0.680 -0.201
C -2.053 -0.162 0.867
C -2.858 -0.216 2.095
N -4.121 -0.097 2.272
O -4.827 0.101 1.078
H 1.453 -3.231 2.541
H 1.857 -1.814 1.552
H 1.100 -3.246 0.807
H 0.839 -1.430 -0.416
H 0.024 0.381 -3.460
H 1.120 -0.766 -2.692
H 1.063 2.250 -2.235
H 2.280 1.345 -3.129
H 1.809 2.695 0.444
H 3.364 1.284 1.934
H -1.811 1.441 -2.122
H -3.274 1.269 -0.147
H -2.333 -0.395 3.027
H -5.735 0.093 1.386

Rotational constants (GHz): 0.602, 0.263, 0.213

**CC(=O)/C(=C\c1ccco1)C1CC1, C11H12O2**

25
C11H12O2
C -1.369 2.181 -1.453
C -0.653 1.492 -0.317
O -0.352 2.112 0.687
C -0.340 0.051 -0.486
C 0.625 -0.600 0.205
C 1.554 -0.200 1.230
C 1.783 0.853 2.076
C 2.936 0.519 2.843
C 3.329 -0.710 2.422
O 2.510 -1.170 1.454
C -1.106 -0.683 -1.538
C -1.486 -2.122 -1.358
C -2.545 -1.057 -1.290
H -0.829 2.041 -2.390
H -2.362 1.752 -1.587
H -1.451 3.239 -1.226
H 0.783 -1.634 -0.082
H 1.183 1.738 2.138
H 3.404 1.112 3.608
H 4.137 -1.361 2.704
H -0.886 -0.386 -2.556
H -1.211 -2.603 -0.431
H -1.461 -2.761 -2.227
H -3.242 -0.972 -2.110
H -2.949 -0.829 -0.315

Rotational constants (GHz): 1.438, 0.503, 0.390

**O=CCNc1ccccc1, C8H9NO**

19
C8H9NO
O 1.453 1.184 3.405
C 0.533 1.793 2.918
C -0.180 1.361 1.668
N 0.282 0.077 1.244
C 0.066 -0.369 -0.050
C -0.916 0.194 -0.869
C -1.133 -0.310 -2.149
C -0.383 -1.371 -2.635
C 0.598 -1.932 -1.819
C 0.822 -1.441 -0.544
H 0.168 2.731 3.367
H -0.011 2.152 0.920
H -1.255 1.367 1.878
H 1.155 -0.191 1.670
H -1.521 1.015 -0.513
H -1.900 0.138 -2.767
H -0.556 -1.756 -3.629
H 1.194 -2.758 -2.180
H 1.584 -1.884 0.085

Rotational constants (GHz): 4.193, 0.671, 0.584

**O=C(c1c(Cc2nnsn2)ccc(F)c1F)[C@@H](Cl)/C=N\O, C11H7ClF2N4O2S**

28
C11H7ClF2N4O2S
O -1.066 -2.233 -1.215
C -0.412 -1.951 -0.244
C -0.726 -0.715 0.555
C -0.975 0.514 -0.080
C -0.888 0.681 -1.585
C -0.063 1.870 -1.957
N 1.309 1.809 -1.911
N 1.858 2.929 -2.258
S 0.669 4.009 -2.623
N -0.581 3.025 -2.331
C -1.299 1.624 0.696
C -1.394 1.546 2.080
C -1.147 0.338 2.696
F -1.229 0.215 4.020
C -0.813 -0.772 1.939
F -0.592 -1.926 2.583
C 0.726 -2.848 0.265
Cl 1.225 -3.997 -0.994
C 1.908 -2.080 0.781
N 2.434 -1.072 0.198
O 1.792 -0.817 -1.003
H -1.886 0.816 -1.998
H -0.458 -0.201 -2.046
H -1.487 2.571 0.209
H -1.654 2.403 2.683
H 0.319 -3.448 1.075
H 2.374 -2.375 1.711
H 2.057 0.084 -1.247

Rotational constants (GHz): 0.352, 0.207, 0.152